Computed isomers (isolated molecules, 298.15 K):

**C12H11N7O2S (±0.014 eV)**

{"isomer": "Nc1cnsc1NC(=O)C#Cc1nccc([C@H](N)/C=N/O)n1", "enthalpy_above_the_lowest_of_these_ev": 0.000}
{"isomer": "Nc1cnsc1NC(=O)C#Cc1nccc([C@H](N)/C=N\\O)n1", "enthalpy_above_the_lowest_of_these_ev": 0.004}

**C6H13OP (±0.008 eV)**

{"isomer": "CP(C)[C@H]1C[C@@H]1CO", "enthalpy_above_the_lowest_of_these_ev": 0.000}
{"isomer": "CP(C)[C@H]1C[C@H]1CO", "enthalpy_above_the_lowest_of_these_ev": 0.030}

**C6H3F4N (±0.02 eV)**

{"isomer": "Fc1ccc(C(F)(F)F)cn1", "enthalpy_above_the_lowest_of_these_ev": 0.000}
{"isomer": "Fc1cccc(C(F)(F)F)n1", "enthalpy_above_the_lowest_of_these_ev": 0.003}
{"isomer": "Fc1cc(C(F)(F)F)ccn1", "enthalpy_above_the_lowest_of_these_ev": 0.030}
{"isomer": "Fc1ncccc1C(F)(F)F", "enthalpy_above_the_lowest_of_these_ev": 0.079}
{"isomer": "Fc1ccnc(C(F)(F)F)c1", "enthalpy_above_the_lowest_of_these_ev": 0.206}
{"isomer": "Fc1ccc(C(F)(F)F)nc1", "enthalpy_above_the_lowest_of_these_ev": 0.276}
{"isomer": "Fc1cnccc1C(F)(F)F", "enthalpy_above_the_lowest_of_these_ev": 0.396}

**C10H12N2O3 (±0.03 eV)**

{"isomer": "COC(=O)NC(=O)NCc1ccccc1", "enthalpy_above_the_lowest_of_these_ev": 0.000}
{"isomer": "COC(=O)[C@H]1CCc2ncc(CO)nc21", "enthalpy_above_the_lowest_of_these_ev": 1.377}
{"isomer": "CO/C(C)=N/Cc1ccc([N+](=O)[O-])cc1", "enthalpy_above_the_lowest_of_these_ev": 4.402}

**C14H24N4OS (±0.013 eV)**

{"isomer": "CC(C)[C@H]1NCCC[C@]1(CCCc1csnn1)C(N)=O", "enthalpy_above_the_lowest_of_these_ev": 0.000}
{"isomer": "CC(C)[C@H]1NCCC[C@@]1(CCCc1csnn1)C(N)=O", "enthalpy_above_the_lowest_of_these_ev": 0.072}

**C18H31NS3 (±0.014 eV)**

{"isomer": "C=C(CN)[C@H]1CSCCCC[C@H]1S[C@@]12CCC[C@@H]1CCCS2", "enthalpy_above_the_lowest_of_these_ev": 0.000}
{"isomer": "C=C(CN)[C@H]1CSCCCC[C@H]1S[C@@]12CCC[C@H]1CCCS2", "enthalpy_above_the_lowest_of_these_ev": 0.051}
{"isomer": "C=C(CN)[C@H]1CSCCCC[C@H]1S[C@]12CCC[C@H]1CCCS2", "enthalpy_above_the_lowest_of_these_ev": 0.113}
{"isomer": "C=C(CN)[C@H]1CSCCCC[C@H]1S[C@]12CCC[C@@H]1CCCS2", "enthalpy_above_the_lowest_of_these_ev": 0.194}